Calculated vibrations (isolated molecules, harmonic):

O=C(Nc1ccccc1)c1cncnn1, C10H8N4O:

Harmonic vibrations (cm^-1): 34, 44, 80, 91, 156, 216, 259, 288, 349, 382, 404, 414, 480, 518, 587, 625, 641, 680, 706, 744, 757, 769, 793, 844, 849, 905, 924, 951, 986, 1007, 1016, 1018, 1045, 1052, 1077, 1110, 1142, 1173, 1175, 1200, 1209, 1270, 1311, 1344, 1360, 1396, 1446, 1484, 1535, 1560, 1591, 1611, 1648, 1654, 1750, 3172, 3189, 3198, 3210, 3212, 3214, 3254, 3559
Zero-point energy: 108.2 kcal/mol
Entropy at 298.15 K (vibrations below 60 cm^-1 counted as 60): 452.2 J/(mol K)
Rotational constants (GHz): 2.101, 0.283, 0.249

O=C(Nc1ccccc1)c1nccnn1, C10H8N4O:

Harmonic vibrations (cm^-1): 35, 43, 67, 95, 144, 220, 257, 299, 350, 368, 413, 431, 470, 518, 592, 625, 640, 673, 705, 729, 756, 768, 834, 845, 849, 892, 910, 924, 986, 1006, 1010, 1016, 1028, 1051, 1069, 1109, 1113, 1173, 1180, 1182, 1200, 1271, 1318, 1345, 1360, 1382, 1451, 1482, 1535, 1578, 1585, 1592, 1646, 1654, 1772, 3171, 3183, 3188, 3197, 3211, 3212, 3254, 3568
Zero-point energy: 108.0 kcal/mol
Entropy at 298.15 K (vibrations below 60 cm^-1 counted as 60): 453.7 J/(mol K)
Rotational constants (GHz): 2.071, 0.287, 0.252

O=C(Nc1ccccc1)c1nccs1, C10H8N2OS:

Harmonic vibrations (cm^-1): 36, 45, 85, 86, 184, 214, 246, 265, 343, 413, 474, 483, 517, 575, 618, 624, 660, 674, 704, 747, 762, 768, 780, 819, 848, 892, 900, 909, 922, 985, 1006, 1016, 1049, 1084, 1100, 1122, 1174, 1190, 1200, 1271, 1300, 1344, 1358, 1362, 1440, 1482, 1528, 1536, 1588, 1647, 1654, 1744, 3171, 3188, 3197, 3211, 3234, 3251, 3263, 3569
Zero-point energy: 102.7 kcal/mol
Entropy at 298.15 K (vibrations below 60 cm^-1 counted as 60): 448.6 J/(mol K)
Rotational constants (GHz): 2.117, 0.286, 0.252

O=C(Nc1ccccc1)c1nnc2ccccc2n1, C14H10N4O:

Harmonic vibrations (cm^-1): 27, 35, 66, 71, 92, 178, 203, 220, 234, 286, 345, 382, 407, 414, 471, 492, 498, 522, 533, 571, 609, 625, 659, 664, 686, 707, 768, 772, 785, 788, 826, 836, 850, 875, 896, 924, 928, 986, 986, 990, 1006, 1013, 1016, 1023, 1050, 1085, 1109, 1150, 1173, 1189, 1196, 1199, 1259, 1273, 1285, 1326, 1347, 1358, 1369, 1436, 1478, 1493, 1517, 1534, 1559, 1585, 1608, 1645, 1654, 1659, 1770, 3171, 3187, 3193, 3197, 3204, 3211, 3215, 3219, 3253, 3565
Zero-point energy: 137.2 kcal/mol
Entropy at 298.15 K (vibrations below 60 cm^-1 counted as 60): 502.1 J/(mol K)
Rotational constants (GHz): 1.580, 0.156, 0.142

O=C(Nc1ccccc1)c1nnc[nH]1, C9H8N4O:

Harmonic vibrations (cm^-1): 37, 49, 89, 99, 191, 210, 271, 298, 345, 413, 507, 513, 594, 605, 625, 649, 669, 692, 704, 767, 787, 832, 848, 855, 888, 923, 972, 986, 1006, 1016, 1033, 1051, 1054, 1097, 1110, 1174, 1180, 1201, 1254, 1275, 1342, 1358, 1388, 1455, 1483, 1521, 1534, 1556, 1607, 1652, 1655, 1747, 3173, 3189, 3198, 3212, 3253, 3284, 3563, 3654
Zero-point energy: 105.4 kcal/mol
Entropy at 298.15 K (vibrations below 60 cm^-1 counted as 60): 439.1 J/(mol K)
Rotational constants (GHz): 2.443, 0.327, 0.289

O=C(Nc1ccccc1)c1nnco1, C9H7N3O2:

Harmonic vibrations (cm^-1): 37, 49, 75, 93, 191, 214, 269, 301, 344, 412, 500, 512, 594, 624, 625, 645, 668, 703, 767, 788, 832, 848, 869, 891, 923, 967, 986, 996, 1006, 1016, 1024, 1050, 1110, 1146, 1174, 1177, 1202, 1262, 1274, 1341, 1358, 1395, 1482, 1535, 1547, 1568, 1599, 1650, 1655, 1772, 3172, 3190, 3200, 3213, 3252, 3303, 3575
Zero-point energy: 97.2 kcal/mol
Entropy at 298.15 K (vibrations below 60 cm^-1 counted as 60): 439.4 J/(mol K)
Rotational constants (GHz): 2.454, 0.328, 0.289